Distorted molecules, computed positions (Å), displacements from the relaxed shape (Å), forces (kcal/mol/Å, ±0.2) and work on the way back, half of force times distance (kcal/mol). Atoms in the order of the SMILES, hydrogens last

C=COCP(C)C

C1: at (-2.383, -1.082, -1.626); moved by (0.000, 0.000, 0.000); force (-77.1, 69.8, -133.7); work (0.0)
C2: at (-1.596, -1.241, -0.689); moved by (0.034, 0.183, -0.109); force (24.9, -213.2, 191.6); work (29.5)
O3: at (-0.595, -0.735, -0.040); moved by (0.000, 0.000, 0.000); force (27.2, 52.5, -12.9); work (0.0)
C4: at (-0.277, 0.499, -0.669); moved by (0.000, 0.000, 0.000); force (21.3, 22.7, 5.4); work (0.0)
P5: at (1.145, 1.341, 0.144); moved by (0.000, 0.000, 0.000); force (1.6, 3.1, -1.1); work (0.0)
C6: at (0.575, 1.286, 1.886); moved by (0.000, 0.000, 0.000); force (-0.2, -0.4, -0.2); work (0.0)
C7: at (2.345, -0.046, 0.164); moved by (0.000, 0.000, 0.000); force (-0.8, 0.3, -0.4); work (0.0)
H8: at (-2.246, -0.171, -2.186); moved by (0.000, 0.000, 0.000); force (-10.7, 4.0, -14.3); work (0.0)
H9: at (-3.172, -1.751, -1.924); moved by (0.000, 0.000, 0.000); force (5.1, -2.0, 6.8); work (0.0)
H10: at (-1.792, -2.343, -0.035); moved by (0.000, 0.000, 0.000); force (7.9, 65.4, -43.0); work (0.0)
H11: at (-0.026, 0.330, -1.720); moved by (0.000, 0.000, 0.000); force (0.3, -0.5, 0.7); work (0.0)
H12: at (-1.143, 1.168, -0.636); moved by (0.000, 0.000, 0.000); force (0.7, -0.6, 0.6); work (0.0)
H13: at (0.280, 0.282, 2.184); moved by (0.000, 0.000, 0.000); force (-0.1, -0.1, 0.4); work (0.0)
H14: at (1.384, 1.632, 2.530); moved by (0.000, 0.000, 0.000); force (-0.3, -0.2, -0.3); work (0.0)
H15: at (-0.269, 1.963, 2.017); moved by (0.000, 0.000, 0.000); force (-0.1, 0.1, 0.0); work (0.0)
H16: at (1.915, -0.947, 0.597); moved by (0.000, 0.000, 0.000); force (0.2, -0.7, 0.1); work (0.0)
H17: at (3.216, 0.254, 0.744); moved by (0.000, 0.000, 0.000); force (0.0, 0.0, 0.1); work (0.0)
H18: at (2.676, -0.256, -0.853); moved by (0.000, 0.000, 0.000); force (0.0, -0.1, 0.0); work (0.0)

Sum of the work: 29.5 kcal/mol. Energy above the relaxed shape: 32.8 kcal/mol

FC(F)(F)c1cnn[nH]1

F1: at (1.126, -1.359, 1.409); moved by (0.007, 0.018, 0.001); force (-5.6, 6.7, 8.1); work (0.0)
C2: at (0.005, -1.285, 0.661); moved by (-0.013, 0.022, 0.015); force (16.9, 4.7, 3.0); work (0.0)
F3: at (-1.045, -1.499, 1.431); moved by (-0.010, 0.017, -0.003); force (-5.4, 0.9, 8.7); work (0.0)
F4: at (0.093, -2.269, -0.190); moved by (0.027, 0.045, 0.036); force (-5.1, -30.3, -22.6); work (1.2)
C5: at (-0.046, 0.002, -0.056); moved by (0.005, -0.012, -0.022); force (4.3, 17.6, 13.2); work (0.2)
C6: at (-0.964, 0.580, -0.893); moved by (0.001, 0.002, -0.009); force (-24.6, -32.5, -5.5); work (0.0)
N7: at (-0.517, 1.804, -1.216); moved by (0.007, -0.017, 0.000); force (-17.6, 8.6, -15.2); work (0.1)
N8: at (0.587, 2.030, -0.630); moved by (-0.022, -0.016, -0.016); force (41.5, 11.4, 22.6); work (0.7)
N9: at (0.916, 0.947, 0.122); moved by (0.014, -0.011, 0.020); force (-50.0, 2.6, -37.2); work (0.7)
H10: at (-1.909, 0.166, -1.304); moved by (-0.025, -0.011, -0.038); force (23.4, 10.1, 11.3); work (0.6)
H11: at (1.745, 0.910, 0.648); moved by (-0.001, -0.014, -0.002); force (22.2, 0.4, 13.4); work (0.0)

Sum of the work: 3.6 kcal/mol. Energy above the relaxed shape: 3.5 kcal/mol

C=C[C@@H](S/C=C/[S@@](C)=O)C1CC1

C1: at (0.759, -2.287, -1.232); moved by (0.009, -0.020, 0.003); force (-12.7, 15.8, -10.0); work (0.2)
C2: at (1.484, -1.279, -0.806); moved by (0.004, -0.026, -0.032); force (14.6, 45.1, 19.9); work (0.9)
C3: at (1.069, 0.193, -0.863); moved by (0.016, 0.019, -0.011); force (-27.8, -18.3, 5.4); work (0.4)
S4: at (0.727, 0.891, 0.852); moved by (-0.022, 0.026, 0.033); force (17.9, -1.5, -22.3); work (0.6)
C5: at (-0.471, -0.196, 1.398); moved by (0.031, 0.006, 0.017); force (-29.8, -19.3, 3.7); work (0.5)
C6: at (-1.133, -0.075, 2.554); moved by (-0.029, 0.028, -0.014); force (14.0, 1.7, 19.2); work (0.3)
S7: at (-2.350, -1.322, 3.019); moved by (-0.034, 0.005, 0.034); force (19.4, -9.4, -37.8); work (1.0)
C8: at (-3.670, -0.170, 3.133); moved by (0.036, 0.024, 0.015); force (-40.3, -8.0, 12.6); work (0.7)
O9: at (-2.616, -2.136, 1.771); moved by (-0.066, 0.002, 0.005); force (6.1, 15.4, 26.9); work (0.1)
C10: at (2.060, 1.091, -1.524); moved by (-0.036, 0.036, -0.038); force (40.6, -36.1, 67.3); work (2.7)
C11: at (2.088, 1.172, -2.959); moved by (-0.015, -0.024, 0.021); force (10.0, 16.4, -35.3); work (0.6)
C12: at (1.677, 2.365, -2.115); moved by (0.001, 0.015, -0.001); force (-31.0, -23.7, -13.3); work (0.2)
H13: at (1.095, -3.272, -1.175); moved by (0.000, 0.016, -0.016); force (9.5, -31.1, 3.9); work (0.3)
H14: at (-0.178, -2.095, -1.693); moved by (0.038, 0.007, 0.001); force (-16.6, -0.7, -8.0); work (0.3)
H15: at (2.415, -1.451, -0.290); moved by (-0.023, -0.015, 0.011); force (7.0, -1.8, -0.5); work (0.1)
H16: at (0.103, 0.251, -1.397); moved by (-0.016, -0.006, 0.016); force (7.1, 1.0, 4.0); work (0.0)
H17: at (-0.817, -1.029, 0.773); moved by (-0.010, -0.022, 0.055); force (8.4, 6.8, -2.2); work (0.2)
H18: at (-0.833, 0.648, 3.331); moved by (0.029, 0.020, 0.001); force (-9.5, -8.2, -8.4); work (0.2)
H19: at (-3.479, 0.569, 3.916); moved by (0.017, 0.020, 0.030); force (1.8, -0.9, -5.2); work (0.1)
H20: at (-4.560, -0.784, 3.445); moved by (0.015, 0.002, 0.050); force (16.1, 15.4, -8.2); work (0.1)
H21: at (-3.846, 0.272, 2.149); moved by (0.005, -0.003, 0.002); force (2.1, 0.0, 5.1); work (0.0)
H22: at (3.037, 1.034, -0.998); moved by (-0.023, -0.004, -0.005); force (-14.1, 4.5, -11.4); work (-0.2)
H23: at (1.356, 0.652, -3.532); moved by (0.018, -0.016, -0.003); force (-11.9, -4.1, -4.1); work (0.1)
H24: at (3.041, 1.246, -3.453); moved by (-0.018, -0.012, 0.023); force (3.7, -0.9, -0.4); work (0.0)
H25: at (2.328, 3.160, -2.027); moved by (-0.012, -0.036, 0.001); force (26.2, 34.6, 1.7); work (0.8)
H26: at (0.633, 2.576, -2.060); moved by (0.009, -0.015, 0.020); force (-10.7, 7.4, -2.8); work (0.1)

Sum of the work: 10.3 kcal/mol. Energy above the relaxed shape: 10.3 kcal/mol

C=C[C@@H]([SiH3])C[C@H](C=C)[C@H]1CO1

C1: at (-1.434, -2.580, -0.539); moved by (-0.084, -0.023, -0.063); force (225.7, 64.7, -28.4); work (9.3)
C2: at (0.133, -2.058, -0.574); moved by (0.225, 0.059, -0.127); force (-214.2, -48.2, 85.2); work (30.9)
C3: at (0.471, -1.348, 0.766); moved by (-0.034, -0.048, 0.109); force (110.7, 42.9, -131.0); work (10.1)
Si4: at (2.021, -2.117, 1.513); moved by (0.166, 0.168, -0.007); force (-122.1, -20.6, 106.0); work (12.2)
C5: at (1.055, 0.111, 0.138); moved by (-0.011, 0.079, 0.005); force (67.4, -71.6, -49.5); work (3.3)
C6: at (0.086, 1.051, -0.439); moved by (0.099, 0.052, -0.067); force (-174.2, -158.7, 69.1); work (15.1)
C7: at (0.569, 2.201, -0.847); moved by (-0.050, -0.003, 0.156); force (110.4, 191.3, -231.1); work (21.1)
C8: at (0.523, 2.528, -2.397); moved by (0.062, -0.030, -0.120); force (25.6, 38.2, 144.2); work (8.4)
C9: at (-0.980, 1.390, 0.719); moved by (-0.070, -0.055, -0.038); force (253.0, 95.4, 25.6); work (12.0)
C10: at (-2.261, 1.732, 0.546); moved by (0.044, -0.075, 0.019); force (-118.1, 40.2, -164.3); work (5.7)
O11: at (-1.887, 0.570, 1.103); moved by (0.079, 0.011, -0.042); force (-62.5, -140.8, 54.5); work (4.4)
H12: at (-1.784, -3.153, -1.289); moved by (-0.070, 0.012, 0.004); force (-27.1, -36.9, -54.9); work (-0.6)
H13: at (-1.945, -2.366, 0.295); moved by (0.099, -0.058, -0.021); force (-40.7, 17.8, 65.0); work (3.2)
H14: at (0.728, -2.278, -1.422); moved by (0.154, 0.088, -0.152); force (18.5, 1.7, -6.5); work (-2.0)
H15: at (-0.196, -0.874, 1.381); moved by (0.076, 0.226, -0.020); force (-58.2, -9.0, 35.8); work (3.6)
H16: at (2.549, -1.404, 2.732); moved by (0.092, 0.064, 0.136); force (3.0, -2.5, -17.2); work (1.1)
H17: at (2.782, -2.693, 0.629); moved by (-0.131, -0.063, 0.083); force (74.7, -29.0, -75.9); work (7.1)
H18: at (1.274, -3.499, 2.034); moved by (-0.037, 0.028, -0.065); force (26.0, 36.2, -3.6); work (-0.1)
H19: at (1.575, 0.523, 0.958); moved by (-0.066, -0.012, 0.039); force (18.5, 25.0, 17.7); work (0.4)
H20: at (1.899, -0.090, -0.791); moved by (0.134, 0.076, -0.108); force (-46.3, 6.6, 61.2); work (6.2)
H21: at (-0.667, 0.455, -1.175); moved by (-0.031, -0.034, -0.064); force (45.3, 32.2, 23.4); work (2.0)
H22: at (1.430, 2.761, -0.377); moved by (0.179, -0.047, -0.018); force (-31.5, -16.1, 1.3); work (2.5)
H23: at (-0.218, 2.059, -2.931); moved by (-0.060, 0.084, 0.016); force (-33.8, -34.7, -26.6); work (0.7)
H24: at (0.871, 3.489, -2.897); moved by (-0.077, 0.057, -0.214); force (0.0, -31.1, 28.4); work (3.9)
H25: at (-0.375, 2.074, 1.625); moved by (0.028, 0.167, 0.026); force (-32.5, -46.5, -49.5); work (5.0)
H26: at (-2.754, 1.762, -0.575); moved by (-0.047, 0.040, -0.100); force (27.5, -10.8, 65.3); work (4.1)
H27: at (-2.668, 2.379, 1.176); moved by (0.125, -0.141, -0.003); force (-45.2, 64.4, 56.1); work (7.4)

Sum of the work: 176.9 kcal/mol. Energy above the relaxed shape: 197.5 kcal/mol

CS(=O)(=O)[C@@](N)(C#N)CO

C1: at (1.616, 1.508, 0.316); moved by (0.021, 0.006, -0.014); force (-14.1, -0.3, 37.5); work (0.4)
S2: at (1.190, -0.036, -0.360); moved by (0.009, 0.033, -0.001); force (49.8, -93.5, 5.6); work (1.3)
O3: at (0.964, 0.083, -1.787); moved by (-0.016, -0.022, -0.010); force (3.8, 9.1, 9.8); work (0.2)
O4: at (2.163, -1.107, 0.094); moved by (0.040, -0.066, -0.015); force (-56.0, 72.9, -21.5); work (3.4)
C5: at (-0.448, -0.540, 0.340); moved by (0.020, 0.012, -0.005); force (-8.9, -16.4, 4.9); work (0.2)
N6: at (-0.617, -1.959, 0.151); moved by (0.039, 0.001, -0.042); force (-4.4, 21.5, 23.6); work (0.6)
C7: at (-0.462, -0.173, 1.766); moved by (-0.006, -0.012, 0.007); force (3.0, -18.7, -57.2); work (0.1)
N8: at (-0.419, 0.201, 2.839); moved by (0.012, -0.015, -0.013); force (0.5, 17.8, 52.8); work (0.5)
C9: at (-1.586, 0.227, -0.386); moved by (0.005, 0.016, 0.005); force (0.4, -42.7, -2.9); work (0.3)
O10: at (-1.769, -0.244, -1.684); moved by (-0.003, 0.018, 0.011); force (6.9, 0.0, -11.7); work (0.1)
H11: at (0.826, 2.216, 0.099); moved by (0.016, -0.002, -0.004); force (-2.1, 2.8, -2.6); work (0.0)
H12: at (1.745, 1.410, 1.418); moved by (-0.002, 0.012, 0.019); force (-1.7, -0.5, -19.4); work (0.2)
H13: at (2.524, 1.794, -0.141); moved by (0.006, 0.006, 0.029); force (22.3, 7.3, -12.2); work (0.1)
H14: at (-0.927, -2.175, -0.765); moved by (-0.026, -0.013, 0.003); force (-3.5, -1.7, -19.6); work (0.0)
H15: at (0.160, -2.520, 0.449); moved by (-0.011, -0.039, -0.011); force (7.3, 0.9, -0.1); work (0.1)
H16: at (-2.509, 0.057, 0.148); moved by (0.007, 0.034, -0.002); force (-3.5, -3.1, 5.1); work (0.1)
H17: at (-1.372, 1.243, -0.363); moved by (0.009, -0.040, -0.004); force (9.6, 47.3, 1.5); work (0.9)
H18: at (-0.956, -0.044, -2.186); moved by (0.004, 0.012, -0.001); force (-9.3, -2.7, 6.4); work (0.0)

Sum of the work: 8.4 kcal/mol. Energy above the relaxed shape: 8.7 kcal/mol